Relaxed molecules: computed positions (Å); atoms in the order of the SMILES, hydrogens last

C=C(C)/C=C/CS

atom x y z
C1 0.071 2.597 -0.134
C2 0.460 1.323 0.026
C3 1.909 0.945 0.093
C4 -0.544 0.267 0.139
C5 -0.276 -1.035 0.305
C6 -1.333 -2.078 0.400
S7 -1.234 -3.287 -0.961
H8 -0.977 2.859 -0.183
H9 0.792 3.397 -0.222
H10 2.540 1.825 -0.009
H11 2.142 0.461 1.041
H12 2.165 0.242 -0.701
H13 -1.581 0.586 0.086
H14 0.748 -1.384 0.348
H15 -2.326 -1.636 0.426
H16 -1.210 -2.685 1.297
H17 -1.347 -2.394 -1.950

Double bonds: C1=C2, C4=C5

Angles: C1–C2–C3 122°, C1–C2–C4 120°, C3–C2–C4 119°, C2–C4–C5 125°, C4–C5–C6 123°, C5–C6–S7 112°

FC(F)(F)C#CCOc1ccccc1

atom x y z
F1 -3.958 2.102 2.341
C2 -3.206 1.957 1.249
F3 -4.027 1.810 0.210
F4 -2.532 3.095 1.071
C5 -2.301 0.817 1.379
C6 -1.548 -0.114 1.485
C7 -0.636 -1.255 1.628
O8 -0.222 -1.790 0.392
C9 0.686 -1.068 -0.339
C10 1.175 0.182 0.023
C11 2.108 0.810 -0.801
C12 2.548 0.206 -1.969
C13 2.044 -1.044 -2.322
C14 1.116 -1.681 -1.515
H15 0.224 -0.961 2.235
H16 -1.154 -2.061 2.138
H17 0.837 0.685 0.916
H18 2.484 1.783 -0.519
H19 3.270 0.701 -2.601
H20 2.375 -1.526 -3.232
H21 0.716 -2.651 -1.771

Triple bond: C5#C6
Aromatic bonds: C9:C10, C9:C14, C10:C11, C11:C12, C12:C13, C13:C14

Angles: F1–C2–F3 108°, F1–C2–F4 108°, F1–C2–C5 111°, F3–C2–F4 108°, F3–C2–C5 111°, F4–C2–C5 111°, C2–C5–C6 179°, C5–C6–C7 179°, C6–C7–O8 113°, C7–O8–C9 118°, O8–C9–C10 125°, O8–C9–C14 115°, C10–C9–C14 120°, C9–C10–C11 119°, C10–C11–C12 121°, C11–C12–C13 119°, C12–C13–C14 120°, C9–C14–C13 120°

C[C@@H](N=[N+]=[N-])c1ccc(C(F)(F)F)cc1

atom x y z
C1 -1.735 -2.429 0.689
C2 -1.089 -1.260 1.408
N3 -0.139 -1.842 2.390
N4 0.445 -0.995 3.074
N5 1.039 -0.304 3.747
C6 -0.395 -0.317 0.453
C7 -0.932 0.940 0.194
C8 -0.313 1.804 -0.703
C9 0.855 1.408 -1.339
C10 1.503 2.319 -2.339
F11 2.823 2.124 -2.413
F12 1.012 2.124 -3.573
F13 1.304 3.607 -2.044
C14 1.406 0.155 -1.084
C15 0.781 -0.702 -0.190
H16 -0.979 -3.008 0.161
H17 -2.235 -3.080 1.404
H18 -2.463 -2.065 -0.034
H19 -1.854 -0.700 1.953
H20 -1.836 1.252 0.699
H21 -0.731 2.782 -0.896
H22 2.320 -0.142 -1.576
H23 1.214 -1.669 0.020

Double bonds: N3=N4, N4=N5
Aromatic bonds: C6:C7, C6:C15, C7:C8, C8:C9, C9:C14, C14:C15

Angles: C1–C2–N3 106°, C1–C2–C6 112°, N3–C2–C6 112°, C2–N3–N4 114°, N3–N4–N5 174°, C2–C6–C7 120°, C2–C6–C15 120°, C7–C6–C15 119°, C6–C7–C8 121°, C7–C8–C9 120°, C8–C9–C10 120°, C8–C9–C14 120°, C10–C9–C14 120°, C9–C10–F11 112°, C9–C10–F12 112°, C9–C10–F13 112°, F11–C10–F12 107°, F11–C10–F13 107°, F12–C10–F13 107°, C9–C14–C15 120°, C6–C15–C14 120°

O=C(COC(F)(F)F)C(O)O

atom x y z
O1 -2.150 -0.508 -0.253
C2 -0.971 -0.424 -0.010
C3 0.067 -0.766 -1.057
O4 1.300 -0.070 -0.861
C5 1.336 1.158 -1.402
F6 1.258 1.132 -2.734
F7 0.322 1.925 -0.975
F8 2.470 1.731 -1.058
C9 -0.496 -0.108 1.409
O10 0.101 -1.324 1.805
O11 -1.555 0.276 2.204
H12 0.311 -1.820 -0.954
H13 -0.341 -0.582 -2.048
H14 0.235 0.700 1.421
H15 0.467 -1.199 2.683
H16 -2.353 -0.120 1.828

Double bond: O1=C2

Angles: O1–C2–C3 121°, O1–C2–C9 120°, C3–C2–C9 118°, C2–C3–O4 113°, C3–O4–C5 114°, O4–C5–F6 113°, O4–C5–F7 112°, O4–C5–F8 108°, F6–C5–F7 107°, F6–C5–F8 109°, F7–C5–F8 109°, C2–C9–O10 102°, C2–C9–O11 111°, O10–C9–O11 114°

C=C(C)/C=C/[C@@H](O)CC#N

atom x y z
C1 -1.699 -1.607 2.159
C2 -1.091 -0.542 1.618
C3 -0.842 0.712 2.401
C4 -0.650 -0.598 0.226
C5 -0.041 0.396 -0.433
C6 0.383 0.285 -1.859
O7 -0.229 1.284 -2.666
C8 1.881 0.523 -2.044
C9 2.677 -0.510 -1.388
N10 3.288 -1.342 -0.868
H11 -1.865 -2.507 1.582
H12 -2.038 -1.601 3.185
H13 -1.228 0.616 3.413
H14 0.226 0.926 2.458
H15 -1.321 1.570 1.929
H16 -0.833 -1.532 -0.296
H17 0.163 1.345 0.051
H18 0.136 -0.714 -2.234
H19 -1.173 1.264 -2.489
H20 2.111 0.532 -3.109
H21 2.144 1.499 -1.636

Double bonds: C1=C2, C4=C5
Triple bond: C9#N10

Angles: C1–C2–C3 122°, C1–C2–C4 119°, C3–C2–C4 119°, C2–C4–C5 125°, C4–C5–C6 123°, C5–C6–O7 112°, C5–C6–C8 113°, O7–C6–C8 104°, C6–C8–C9 112°, C8–C9–N10 179°

C=C[C@@H](C)S/C=C/C(=O)OC

atom x y z
C1 -0.716 -2.591 1.333
C2 -1.521 -1.554 1.561
C3 -2.291 -0.852 0.494
C4 -3.777 -0.763 0.819
S5 -1.702 0.869 0.295
C6 -0.059 0.594 -0.173
C7 0.774 1.553 -0.599
C8 2.157 1.189 -0.943
O9 2.635 0.081 -0.887
O10 2.850 2.272 -1.342
C11 4.209 2.003 -1.697
H12 -0.176 -3.070 2.137
H13 -0.578 -2.986 0.336
H14 -1.641 -1.162 2.565
H15 -2.147 -1.356 -0.463
H16 -4.192 -1.766 0.901
H17 -4.315 -0.223 0.042
H18 -3.930 -0.248 1.767
H19 0.311 -0.422 -0.086
H20 0.481 2.587 -0.704
H21 4.625 2.958 -1.999
H22 4.749 1.601 -0.844
H23 4.254 1.288 -2.513

Double bonds: C1=C2, C6=C7, C8=O9

Angles: C1–C2–C3 124°, C2–C3–C4 112°, C2–C3–S5 111°, C4–C3–S5 106°, C3–S5–C6 101°, S5–C6–C7 124°, C6–C7–C8 119°, C7–C8–O9 126°, C7–C8–O10 111°, O9–C8–O10 123°, C8–O10–C11 114°